**Computed proton affinities of O=C(O)c1coc(S)n1 (isolated molecules, 298.15 K, ±2 kJ/mol)**

ion formed,atom,proton affinity (kJ/mol)
O=C(O)c1coc(S)[nH+]1,N,880
OC(=[OH+])c1coc(S)n1,O,833
O=C([OH2+])c1coc(S)n1,O,748
O=C(O)c1coc([SH2+])n1,S,701